Electron affinities of radicals, computed (gas phase, 298.15 K, ±0.6 kcal/mol)

radical: anion | electron affinity (kcal/mol)
N#C[C](N)NC(=O)c1ccccc1: N#C[C-](N)NC(=O)c1ccccc1 | 31.1
N#CC([NH])NC(=O)c1ccccc1: N#CC([NH-])NC(=O)c1ccccc1 | 54.7
N#CC(N)[N]C(=O)c1ccccc1: N#CC(N)[N-]C(=O)c1ccccc1 | 86.0